## Calculated geometry (isolated molecules, Å, at the energy minimum)

### CS(=O)(=O)/C=C/[C@@H](Cc1cncc(NO)c1)c1cnoc1, C13H15N3O4S

Rotational constants (GHz): 0.361, 0.255, 0.182

36
CS(=O)(=O)/C=C/[C@@H](Cc1cncc(NO)c1)c1cnoc1
H 0.880 -1.948 0.490
O -1.551 -1.996 1.964
C -1.099 0.506 1.421
H -3.925 -1.630 0.435
C 0.918 2.453 0.561
C 1.161 3.791 0.981
H 0.471 -0.615 2.164
O 0.115 3.940 -0.884
H -0.238 -1.838 -3.630
N -0.775 -3.017 -1.288
S -2.266 -0.755 1.779
H -3.613 0.080 0.038
H -2.479 -1.207 -0.526
H -1.504 1.398 0.962
O -0.499 -3.782 -0.127
C 2.355 0.353 0.451
C 1.777 0.139 -2.008
C 0.937 -1.488 -0.483
H -0.824 -3.686 -2.045
H 1.662 4.131 1.873
C 0.258 2.635 -0.615
C 0.319 -1.441 -2.789
C 1.333 1.203 1.270
H 3.152 1.013 0.111
H 2.796 -0.382 1.127
O -3.164 -0.305 2.797
C 0.192 0.312 1.676
H 2.386 1.005 -2.237
N 0.696 4.677 0.141
H -0.149 1.961 -1.348
C 1.713 -0.353 -0.709
C -3.155 -0.880 0.262
N 1.107 -0.399 -3.035
H -1.034 -3.359 0.561
H 1.855 1.504 2.183
C 0.192 -2.020 -1.521

### CCc1cccnc1CCCN, C10H16N2

Rotational constants (GHz): 1.177, 0.755, 0.563

28
CCc1cccnc1CCCN
H -1.969 -0.749 -2.875
H -0.538 2.000 2.572
C -1.159 -0.418 -2.216
N -0.859 -1.631 1.327
N -0.200 0.466 -2.886
H 0.190 -0.003 -3.693
H 0.831 1.432 -0.726
C 2.406 1.422 0.753
H 0.597 2.571 0.586
C -0.455 -1.641 -1.651
C 0.938 1.561 0.351
H -2.107 -1.969 2.922
C -0.627 0.977 2.227
C 0.057 0.581 1.079
H -1.198 -2.319 -1.231
H 2.531 1.592 1.822
C -1.418 0.070 2.914
H 1.309 -0.614 -0.963
H 1.089 -2.223 -0.280
H 3.026 2.140 0.217
H -1.619 0.146 -1.403
H 0.044 -2.173 -2.466
H -1.961 0.355 3.804
C -1.501 -1.224 2.421
C -0.090 -0.752 0.667
H 2.777 0.421 0.532
C 0.572 -1.307 -0.567
H -0.669 1.291 -3.235

### NC(=O)c1cccc(/C=C/CCl)c1, C10H10ClNO

Rotational constants (GHz): 1.873, 0.241, 0.220

23
NC(=O)c1cccc(/C=C/CCl)c1
C -2.351 -1.642 0.829
H -2.024 0.014 -1.354
C 1.529 1.149 -0.342
H -2.192 -3.022 2.455
N 3.677 2.186 -0.809
H 1.379 2.502 -2.015
H -3.030 -1.213 0.102
C -0.422 -0.240 0.066
C -2.923 -2.669 1.735
H -3.806 -2.308 2.256
C 0.898 1.720 -1.445
H 1.368 -0.234 1.269
C -1.035 0.333 -1.055
H -0.875 1.748 -2.651
C -0.384 1.306 -1.796
C -1.072 -1.257 0.899
C 0.863 0.181 0.406
C 2.904 1.533 0.107
O 3.299 1.297 1.233
H 3.470 2.113 -1.787
Cl -3.472 -4.104 0.798
H 4.638 2.325 -0.548
H -0.437 -1.717 1.649

### CC(=O)N[C@@H]1CC[C@@H]([C@@](C)(S)CC(C)C)[C@@H]1/C=N/O, C14H26N2O2S

Rotational constants (GHz): 0.475, 0.238, 0.183

45
CC(=O)N[C@@H]1CC[C@@H]([C@@](C)(S)CC(C)C)[C@@H]1/C=N/O
H -3.464 2.964 -1.236
C -2.548 3.144 -0.672
C 1.231 -0.325 -0.205
C -0.127 2.396 -0.366
C -1.014 2.028 1.985
C 1.330 -4.015 0.410
C -1.456 2.169 -1.108
H -2.788 3.074 0.385
H -0.773 1.658 2.979
H -2.158 2.228 -3.160
H -0.371 -4.759 -0.726
H 2.687 -0.582 2.047
H 0.134 -2.594 -0.448
N -0.387 -0.969 -1.866
H 1.700 1.812 2.774
H 0.697 2.108 -1.025
S 1.675 2.397 1.571
H -0.834 3.338 -2.815
H -1.494 -1.402 -3.307
N 0.946 -2.744 0.128
H 1.427 -0.227 -2.441
C -1.225 2.340 -2.608
C 1.873 -1.288 1.875
H 2.046 0.401 -0.202
H 2.048 -2.175 2.478
H -1.958 1.572 1.681
H -0.813 -0.176 0.481
H -0.236 -1.377 2.323
C 0.342 -5.091 0.027
H -0.207 -5.394 0.918
C 1.827 -1.620 0.388
H 0.548 0.028 3.004
H -1.800 1.147 -0.932
O 2.387 -4.270 0.964
H -1.146 3.106 2.050
O -0.590 -1.083 -3.250
C 0.172 0.145 0.825
H -2.232 4.170 -0.875
H 0.892 -5.952 -0.339
H -0.516 1.609 -2.994
C 0.764 -0.481 -1.617
C 0.083 1.681 0.984
H -0.010 3.471 -0.200
C 0.522 -0.619 2.129
H 2.815 -1.844 -0.015